# Computed proton affinities (gas phase, 298.15 K, from a machine-learned potential, ±0.5 kcal/mol)

## N#CCCC(CC=O)C1CO1

ion formed: atom, proton affinity (kcal/mol)
N#CCCC(CC=O)C1C[OH+]1: O, 206.5
N#CCCC(CC=[OH+])C1CO1: O, 204.6
[NH+]#CCCC(CC=O)C1CO1: N, 193.6

## CN(C=CC(F)F)CC=O

C[NH+](C=CC(F)F)CC=O: N, 210.9

## C#CCC=CC(OC=C)OC(F)(F)F

C#CCC=CC(OC(F)(F)F)[OH+]C=C: O, 188.7

## CCc1cccnc1CC

CCc1ccc[nH+]c1CC: N, 231.8

## O=C=C(CCF)OC(F)(F)F

O=C=C(CCF)[OH+]C(F)(F)F: O, 168.1
[OH+]=C=C(CCF)OC(F)(F)F: O, 161.9

## OCC=COCB(O)O

OCC=C[OH+]CB(O)O: O, 204.5
OCC=COCB(O)[OH2+]: O, 182.9

## CS(=O)(=O)Oc1ccc(Br)cc1

CS(=O)(=[OH+])Oc1ccc(Br)cc1: O, 188.0
CS(=O)(=O)[OH+]c1ccc(Br)cc1: O, 173.8

## COc1ccc2cc(C(N)=O)oc2c1

COc1ccc2cc(C(N)=[OH+])oc2c1: O, 216.6
C[OH+]c1ccc2cc(C(N)=O)oc2c1: O, 185.2

## OCC(O)C(O)Cc1ccco1

OCC(O)C([OH2+])Cc1ccco1: O, 210.5
OC(C[OH2+])C(O)Cc1ccco1: O, 207.6
OCC([OH2+])C(O)Cc1ccco1: O, 203.1

## C#Cc1cscc1S(C)(=O)=O

C#Cc1cscc1S(C)(=O)=[OH+]: O, 198.6

## COc1cccc(NC(=O)CC#N)c1

COc1cccc(NC(=[OH+])CC#N)c1: O, 206.0
COc1cccc(NC(=O)CC#[NH+])c1: N, 188.4
C[OH+]c1cccc(NC(=O)CC#N)c1: O, 187.8

## N#CCOC(=O)c1cccc(C#N)c1

N#CCOC(=O)c1cccc(C#[NH+])c1: N, 189.9
N#CCOC(=[OH+])c1cccc(C#N)c1: O, 184.2
N#Cc1cccc(C(=O)OCC#[NH+])c1: N, 180.4